Effects of one substituent, calculated (gas phase, 298.15 K, from a machine-learned potential, ±1.9 kJ/mol)

Deprotonation enthalpy

substituent	molecule	product	deprotonation enthalpy (kJ/mol)
dimethylphosphoryl	CC(CC[N+](=O)[O-])P(C)(C)=O	CC(C[CH-][N+](=O)[O-])P(C)(C)=O	1437.3
hydroxy	CC(O)CC[N+](=O)[O-]	CC(O)C[CH-][N+](=O)[O-]	1443.8
mercapto	CC(S)CC[N+](=O)[O-]	CC(S)C[CH-][N+](=O)[O-]	1466.9
vinyl	C=CC(C)CC[N+](=O)[O-]	C=CC(C)C[CH-][N+](=O)[O-]	1480.4
dimethylamino	CC(CC[N+](=O)[O-])N(C)C	CC(C[CH-][N+](=O)[O-])N(C)C	1482.8

substituent	molecule	product	deprotonation enthalpy (kJ/mol)
formyl	CC(C=O)CC=O	CC(C=O)[CH-]C=O	1475.2
acetyl	CC(=O)CC(C)C=O	CC(=O)[CH-]C(C)C=O	1488.1
carboxy	CC(C=O)CC(=O)O	CC(C=O)[CH-]C(=O)O	1495.6
methylsulfonyl	CC(C=O)CS(C)(=O)=O	CC(C=O)[CH-]S(C)(=O)=O	1495.9
methoxycarbonyl	COC(=O)CC(C)C=O	COC(=O)[CH-]C(C)C=O	1507.8

Proton affinity

substituent	molecule	product	proton affinity (kJ/mol)
difluoromethyl	COc1ccc(CC(O)(C#N)C(F)F)cc1	COc1ccc(CC(O)(C#[NH+])C(F)F)cc1	788.3
H	COc1ccc(CC(O)C#N)cc1	COc1ccc(CC(O)C#[NH+])cc1	803.6
methylthio	COc1ccc(CC(O)(C#N)SC)cc1	COc1ccc(CC(O)(C#[NH+])SC)cc1	816.5
propynyl	CC#CC(O)(C#N)Cc1ccc(OC)cc1	CC#CC(O)(C#[NH+])Cc1ccc(OC)cc1	817.6
aminomethyl	COc1ccc(CC(O)(C#N)CN)cc1	COc1ccc(CC(O)(C#[NH+])CN)cc1	820.6